Bond lengths and angles of CC(C)c1cc(/N=C/c2cnncn2)on1 (computed, gas phase, atoms numbered as in the SMILES, hydrogens last)

bond: length (Å)
- C1-C2: 1.527
- C2-C3: 1.527
- C2-C4: 1.495
- C4:C5: 1.422
- C5:C6: 1.358
- C6-N7: 1.376
- N7=C8: 1.281
- C8-C9: 1.467
- C9:C10: 1.402
- C10:N11: 1.323
- N11:N12: 1.338
- N12:C13: 1.327
- C13:N14: 1.338
- C6:O15: 1.348
- O15:N16: 1.398
- N16:C4: 1.311
- N14:C9: 1.326

angle: value (degrees)
- C1-C2-C3: 111.1
- C1-C2-C4: 110.5
- C3-C2-C4: 110.5
- C2-C4-C5: 128.6
- C2-C4-N16: 120.1
- C5-C4-N16: 111.3
- C4-C5-C6: 103.9
- C5-C6-N7: 128.9
- C5-C6-O15: 110.3
- N7-C6-O15: 120.8
- C6-N7-C8: 119.0
- N7-C8-C9: 119.5
- C8-C9-C10: 122.7
- C8-C9-N14: 117.0